## Reaction thermochemistry, computed (isolated molecules, 298.15 K, ±0.6 kcal/mol)

| reaction | type | ΔH (kcal/mol) |
| --- | --- | --- |
| CS(=O)(=O)CC(=O)CCl + chlorine, ClCl ⇌ O=C(CCl)CS(=O)(=O)CCl + hydrogen chloride, Cl | chlorination of a saturated carbon | -22.4 |
| CS(=O)(=O)CC(=O)CCl + methane, C ⇌ CC(=O)CCl + dimethyl sulfone, CS(C)(=O)=O | exchange of groups with methane | 0.9 |
| CS(=O)(=O)CC(=O)CCl + water, O ⇌ CS(=O)(=O)CC(O)(O)CCl | hydration of the carbonyl group | -10.7 |
| CS(=O)(=O)CC(=O)CCl + methane, C ⇌ chloroethane, CCCl + CS(=O)(=O)CC=O | exchange of groups with methane | 7.3 |
| CS(=O)(=O)CC(=O)CCl + chlorine, ClCl ⇌ CS(=O)(=O)CC(=O)C(Cl)Cl + hydrogen chloride, Cl | chlorination of a saturated carbon | -23.6 |
| CS(=O)(=O)CC(=O)CCl + hydrogen cyanide, C#N ⇌ CS(=O)(=O)CC(O)(C#N)CCl | addition of hydrogen cyanide to the carbonyl group | -13.1 |
| CS(=O)(=O)CC(=O)CCl + hydroxylamine, NO ⇌ CS(=O)(=O)CC(CCl)=NO + water, O | oxime formation | -13.8 |
| CS(=O)(=O)CC(=O)CCl + water, O ⇌ CS(=O)(=O)CC(=O)CO + hydrogen chloride, Cl | exchange of chlorine for hydroxyl | 1.5 |
| CS(=O)(=O)CC(=O)F + methane, C ⇌ CCS(C)(=O)=O + O=CF | exchange of groups with methane | 3.7 |
| CS(=O)(=O)CC(=O)F + methane, C ⇌ CC(=O)F + dimethyl sulfone, CS(C)(=O)=O | exchange of groups with methane | -4.0 |
| CS(=O)(=O)CC(=O)F + chlorine, ClCl ⇌ O=C(F)CS(=O)(=O)CCl + hydrogen chloride, Cl | chlorination of a saturated carbon | -22.7 |
| CS(=O)(=O)CC(=O)F + chlorine, ClCl ⇌ CS(=O)(=O)C(Cl)C(=O)F + hydrogen chloride, Cl | chlorination of a saturated carbon | -21.0 |
| CS(=O)(=O)CC(=O)c1ccccc1 + hydrogen cyanide, C#N ⇌ CS(=O)(=O)CC(O)(C#N)c1ccccc1 | addition of hydrogen cyanide to the carbonyl group | -8.2 |
| CS(=O)(=O)CC(=O)c1ccccc1 + hydrogen, [H][H] ⇌ CS(=O)(=O)CC(O)c1ccccc1 | hydrogenation of the C=O bond | -15.6 |
| CS(=O)(=O)CC(=O)c1ccccc1 + chlorine, ClCl ⇌ O=C(CS(=O)(=O)CCl)c1ccccc1 + hydrogen chloride, Cl | chlorination of a saturated carbon | -22.7 |
| CS(=O)(=O)CC(=O)c1ccccc1 + chlorine, ClCl ⇌ CS(=O)(=O)CC(=O)c1cccc(Cl)c1 + hydrogen chloride, Cl | chlorination of the aromatic ring | -28.6 |
| CS(=O)(=O)CC(=O)c1ccccc1 + methanol, CO ⇌ COC(O)(CS(C)(=O)=O)c1ccccc1 | addition of methanol to the carbonyl group | -12.1 |
| CS(=O)(=O)CC(=O)c1ccccc1 + nitric acid, O[N+](=O)[O-] ⇌ CS(=O)(=O)CC(=O)c1ccc([N+](=O)[O-])cc1 + water, O | nitration of the aromatic ring with nitric acid | -28.6 |
| CS(=O)(=O)CC(=O)c1ccccc1 + methane, C ⇌ acetophenone, CC(=O)c1ccccc1 + dimethyl sulfone, CS(C)(=O)=O | exchange of groups with methane | 0.8 |
| CS(=O)(=O)CC(=O)c1ccccc1 + methane, C ⇌ CCS(C)(=O)=O + benzaldehyde, O=Cc1ccccc1 | exchange of groups with methane | 6.0 |